Distorted molecules: calculated positions (Å) and forces (eV/Å, ±0.009); atoms in the order of the SMILES, hydrogens last

Cc1ccc(/C=C\OC[N+](=O)[O-])cc1:

Energy above the relaxed shape: 3.88 eV

| atom | x (Å) | y (Å) | z (Å) | Fx (eV/Å) | Fy (eV/Å) | Fz (eV/Å) |
| --- | --- | --- | --- | --- | --- | --- |
| C1 | -1.34 | 2.12 | 3.59 | -5.87 | -1.05 | -0.51 |
| C2 | -0.73 | 1.52 | 2.35 | 1.17 | 8.93 | 2.27 |
| C3 | -0.99 | 0.36 | 1.79 | 0.38 | -3.87 | -3.02 |
| C4 | -0.41 | -0.13 | 0.60 | 1.15 | 2.04 | 2.57 |
| C5 | 0.63 | 0.75 | 0.07 | -2.33 | -6.45 | -2.80 |
| C6 | 1.27 | 0.31 | -1.19 | 1.71 | -0.93 | -1.29 |
| C7 | 1.28 | -0.84 | -1.93 | -3.17 | 0.87 | 5.07 |
| O8 | 0.46 | -1.97 | -1.43 | 1.11 | 3.50 | -0.06 |
| C9 | 0.39 | -2.93 | -2.32 | 4.55 | -2.26 | -2.05 |
| N10 | -0.39 | -2.67 | -3.52 | -1.87 | -1.55 | -4.84 |
| O11 | -0.92 | -1.57 | -3.73 | 0.84 | -1.33 | 0.81 |
| O12 | -0.41 | -3.65 | -4.43 | 0.26 | 3.06 | 3.49 |
| C13 | 0.90 | 1.90 | 0.59 | -1.61 | 7.60 | 2.55 |
| C14 | 0.03 | 2.55 | 1.74 | 4.11 | -4.80 | -4.37 |
| H15 | -2.22 | 1.44 | 3.87 | 0.97 | 0.86 | -0.23 |
| H16 | -0.82 | 2.12 | 4.46 | 2.37 | -0.09 | 2.19 |
| H17 | -1.89 | 3.16 | 3.59 | 1.43 | -1.74 | -0.93 |
| H18 | -1.60 | -0.30 | 2.31 | -1.24 | -1.03 | 0.86 |
| H19 | -0.56 | -1.18 | 0.41 | 0.03 | 0.26 | -0.79 |
| H20 | 2.04 | 1.00 | -1.57 | -0.48 | -0.01 | 0.02 |
| H21 | 1.78 | -0.97 | -2.81 | 1.04 | -0.54 | -1.86 |
| H22 | 1.53 | -3.14 | -2.79 | -2.81 | 0.25 | 0.95 |
| H23 | 0.10 | -3.86 | -1.88 | -0.60 | -0.45 | 0.09 |
| H24 | 1.45 | 2.65 | -0.06 | -0.06 | -0.98 | 1.03 |
| H25 | 0.44 | 3.54 | 1.95 | -1.07 | -0.29 | 0.85 |

Bond to hydrogen, length, relaxed length, force on H away from its neighbour:
C1–H15 1.15 1.08 -1.31
C1–H16 1.01 1.09 3.10
C1–H17 1.18 1.10 -2.21
C3–H18 1.04 1.08 1.81
C4–H19 1.08 1.08 -0.12
C6–H20 1.10 1.08 -0.35
C7–H21 1.02 1.08 2.18
C9–H22 1.25 1.08 -2.96
C9–H23 1.07 1.09 0.59
C13–H24 1.13 1.08 -1.27
C14–H25 1.09 1.09 -0.50

C#CCCC(=O)/N=C/[S@@](C)=O:

Energy above the relaxed shape: 1.35 eV

| atom | x (Å) | y (Å) | z (Å) | Fx (eV/Å) | Fy (eV/Å) | Fz (eV/Å) |
| --- | --- | --- | --- | --- | --- | --- |
| C1 | 0.02 | 1.05 | 2.28 | -1.44 | 1.06 | -2.86 |
| C2 | -0.49 | 1.36 | 1.19 | 1.99 | -1.31 | 3.87 |
| C3 | -1.04 | 1.59 | -0.12 | 0.06 | 2.33 | 0.71 |
| C4 | -2.19 | 0.74 | -0.44 | 0.59 | -2.27 | -2.45 |
| C5 | -1.80 | -0.77 | -0.31 | -0.79 | 2.81 | -1.99 |
| O6 | -2.61 | -1.59 | -0.04 | -0.46 | -1.47 | 0.84 |
| N7 | -0.55 | -0.97 | -0.91 | 3.79 | -2.93 | 2.35 |
| C8 | 0.34 | -1.63 | -0.12 | -3.86 | 3.21 | -2.94 |
| S9 | 1.95 | -2.05 | -0.60 | -0.36 | 1.23 | -4.00 |
| C10 | 2.54 | -0.40 | -0.84 | -1.74 | 3.15 | -0.76 |
| O11 | 2.65 | -2.52 | 0.52 | 1.94 | -1.99 | 3.80 |
| H12 | 0.40 | 0.92 | 3.28 | -0.10 | -0.05 | -0.34 |
| H13 | -0.28 | 1.65 | -0.85 | 1.10 | -0.81 | -1.04 |
| H14 | -1.35 | 2.62 | -0.16 | -0.45 | 0.53 | 0.28 |
| H15 | -2.98 | 0.89 | 0.19 | -1.82 | 0.48 | 1.56 |
| H16 | -2.55 | 0.94 | -1.50 | 0.55 | -0.49 | 1.16 |
| H17 | 0.05 | -1.86 | 0.86 | -0.10 | -0.66 | 1.42 |
| H18 | 2.43 | 0.26 | 0.08 | -0.18 | -1.08 | -0.87 |
| H19 | 3.57 | -0.30 | -1.13 | 0.77 | -0.87 | -0.10 |
| H20 | 1.97 | 0.11 | -1.71 | 0.50 | -0.87 | 1.37 |

Bond to hydrogen, length, relaxed length, force on H away from its neighbour:
C1–H12 1.08 1.06 -0.34
C3–H13 1.06 1.09 1.47
C3–H14 1.08 1.09 0.63
C4–H15 1.02 1.08 2.44
C4–H16 1.14 1.10 -1.34
C8–H17 1.05 1.10 1.50
C10–H18 1.14 1.09 -1.31
C10–H19 1.07 1.09 0.68
C10–H20 1.16 1.08 -1.66

CC(C)(C)[C@@H]1C[C@@H]1/C=C/C1CC1:

Energy above the relaxed shape: 0.58 eV

| atom | x (Å) | y (Å) | z (Å) | Fx (eV/Å) | Fy (eV/Å) | Fz (eV/Å) |
| --- | --- | --- | --- | --- | --- | --- |
| C1 | -2.05 | -0.89 | 1.67 | -0.01 | 0.01 | 0.04 |
| C2 | -0.71 | -1.52 | 1.28 | -0.15 | 0.23 | -0.10 |
| C3 | -0.53 | -2.84 | 2.05 | -0.02 | -0.04 | -0.04 |
| C4 | 0.43 | -0.58 | 1.69 | 0.02 | 0.03 | -0.02 |
| C5 | -0.74 | -1.86 | -0.20 | -0.20 | 0.06 | -1.23 |
| C6 | 0.46 | -1.80 | -1.11 | -1.29 | 0.03 | -0.56 |
| C7 | -0.80 | -0.93 | -1.46 | 6.05 | 2.83 | 7.22 |
| C8 | -0.62 | 0.58 | -1.23 | -0.80 | -1.07 | -0.79 |
| C9 | 0.50 | 1.30 | -1.41 | 0.05 | -0.19 | -0.03 |
| C10 | 0.58 | 2.76 | -1.31 | 0.00 | -0.02 | 0.15 |
| C11 | 1.58 | 3.50 | -2.16 | 0.03 | -0.06 | 0.00 |
| C12 | 1.81 | 3.38 | -0.69 | 0.01 | 0.03 | -0.01 |
| H13 | -2.18 | 0.07 | 1.17 | 0.00 | 0.00 | 0.00 |
| H14 | -2.88 | -1.54 | 1.38 | 0.01 | 0.00 | 0.00 |
| H15 | -2.10 | -0.73 | 2.74 | -0.01 | 0.00 | -0.01 |
| H16 | -0.51 | -2.65 | 3.12 | 0.01 | 0.02 | -0.01 |
| H17 | -1.35 | -3.52 | 1.84 | 0.01 | 0.01 | 0.00 |
| H18 | 0.40 | -3.32 | 1.77 | 0.00 | -0.01 | 0.00 |
| H19 | 0.37 | -0.39 | 2.76 | 0.00 | -0.01 | 0.02 |
| H20 | 1.40 | -1.02 | 1.48 | -0.01 | 0.00 | 0.00 |
| H21 | 0.37 | 0.37 | 1.17 | 0.00 | -0.01 | 0.01 |
| H22 | -1.39 | -2.71 | -0.39 | 0.10 | -0.19 | 0.12 |
| H23 | 0.64 | -2.61 | -1.80 | 0.10 | -0.17 | 0.14 |
| H24 | 1.35 | -1.33 | -0.72 | -0.11 | 0.26 | -0.18 |
| H25 | -1.37 | -1.20 | -2.17 | -3.78 | -1.89 | -4.70 |
| H26 | -1.54 | 1.11 | -1.01 | 0.03 | 0.10 | 0.04 |
| H27 | 1.42 | 0.78 | -1.64 | -0.01 | 0.02 | -0.07 |
| H28 | -0.35 | 3.27 | -1.11 | 0.00 | 0.00 | 0.00 |
| H29 | 1.29 | 4.46 | -2.56 | -0.01 | 0.02 | 0.00 |
| H30 | 2.19 | 2.90 | -2.82 | -0.01 | 0.01 | 0.01 |
| H31 | 2.59 | 2.70 | -0.35 | -0.01 | 0.00 | -0.01 |
| H32 | 1.68 | 4.26 | -0.08 | 0.00 | 0.01 | 0.01 |

Bond to hydrogen, length, relaxed length, force on H away from its neighbour:
C1–H13 1.09 1.09 0.00
C1–H14 1.09 1.09 -0.01
C1–H15 1.08 1.08 -0.01
C3–H16 1.09 1.09 -0.01
C3–H17 1.09 1.09 -0.01
C3–H18 1.08 1.08 0.00
C4–H19 1.09 1.09 0.02
C4–H20 1.09 1.09 -0.01
C4–H21 1.08 1.08 -0.01
C5–H22 1.09 1.09 0.07
C6–H23 1.08 1.08 0.05
C6–H24 1.08 1.08 -0.04
C7–H25 0.95 1.08 6.32
C8–H26 1.08 1.08 0.03
C9–H27 1.08 1.08 0.00
C10–H28 1.08 1.08 0.00
C11–H29 1.08 1.08 0.02
C11–H30 1.08 1.08 -0.02
C12–H31 1.09 1.09 -0.01
C12–H32 1.08 1.08 0.01

N#C[C@@](O)([SiH3])CCC(=O)O:

Energy above the relaxed shape: 0.84 eV

| atom | x (Å) | y (Å) | z (Å) | Fx (eV/Å) | Fy (eV/Å) | Fz (eV/Å) |
| --- | --- | --- | --- | --- | --- | --- |
| N1 | 0.17 | -2.08 | -1.73 | -0.14 | 0.11 | 0.06 |
| C2 | 0.23 | -1.45 | -0.76 | 0.30 | -0.36 | 0.00 |
| C3 | 0.50 | -0.65 | 0.44 | -1.41 | 0.59 | 0.87 |
| O4 | -0.53 | -0.91 | 1.50 | 0.84 | 0.43 | -1.54 |
| Si5 | 2.12 | -1.17 | 1.26 | -0.08 | 0.06 | -0.57 |
| C6 | 0.57 | 0.85 | 0.00 | -2.12 | 0.91 | 1.79 |
| C7 | -0.86 | 1.59 | -0.13 | -0.40 | -7.06 | 3.44 |
| C8 | -1.77 | 0.75 | -1.01 | -0.48 | -0.07 | 2.95 |
| O9 | -2.43 | -0.17 | -0.50 | 0.84 | 1.11 | -1.67 |
| O10 | -1.77 | 1.12 | -2.27 | 0.59 | 0.41 | 0.68 |
| H11 | -1.39 | -0.81 | 1.05 | 0.36 | 0.00 | 0.19 |
| H12 | 3.19 | -0.90 | 0.29 | 0.17 | 0.11 | -0.04 |
| H13 | 2.22 | -0.33 | 2.43 | 0.13 | 0.22 | 0.46 |
| H14 | 2.08 | -2.58 | 1.54 | -0.02 | -0.49 | 0.22 |
| H15 | 1.03 | 1.49 | 0.76 | 0.35 | -0.56 | 0.07 |
| H16 | 1.11 | 0.95 | -0.89 | 0.78 | -0.02 | -1.40 |
| H17 | -0.70 | 2.46 | -0.51 | 0.91 | 5.55 | -2.19 |
| H18 | -1.28 | 1.61 | 0.95 | 0.49 | 0.16 | -1.97 |
| H19 | -2.32 | 0.49 | -2.68 | -1.09 | -1.12 | -1.33 |

Bond to hydrogen, length, relaxed length, force on H away from its neighbour:
O4–H11 0.98 0.97 -0.40
Si5–H12 1.47 1.47 0.17
Si5–H13 1.44 1.47 0.51
Si5–H14 1.44 1.47 0.52
C6–H15 1.09 1.09 -0.13
C6–H16 1.05 1.08 1.59
C7–H17 0.96 1.09 6.03
C7–H18 1.16 1.09 -2.01
O10–H19 0.93 0.96 1.99

O=C(O)CNC(=O)Nc1ccc(Cl)cc1:

Energy above the relaxed shape: 0.45 eV

| atom | x (Å) | y (Å) | z (Å) | Fx (eV/Å) | Fy (eV/Å) | Fz (eV/Å) |
| --- | --- | --- | --- | --- | --- | --- |
| O1 | -0.79 | 0.34 | -4.48 | -0.70 | -0.44 | 0.54 |
| C2 | -1.87 | 0.11 | -3.98 | 0.67 | 0.99 | 0.69 |
| O3 | -2.97 | -0.10 | -4.68 | -1.13 | -0.34 | 2.11 |
| C4 | -2.19 | 0.12 | -2.48 | 3.97 | -2.56 | -0.87 |
| N5 | -0.93 | 0.47 | -1.80 | -2.45 | 0.37 | 0.06 |
| C6 | -0.78 | 0.11 | -0.49 | -0.11 | -1.82 | -0.15 |
| O7 | -1.64 | -0.51 | 0.13 | 0.30 | 1.05 | -0.41 |
| N8 | 0.49 | 0.33 | -0.03 | 0.54 | -0.06 | 1.29 |
| C9 | 0.97 | 0.04 | 1.28 | 0.16 | 1.04 | -0.65 |
| C10 | 2.23 | 0.59 | 1.61 | -0.87 | -1.07 | 0.16 |
| C11 | 2.79 | 0.38 | 2.86 | -0.17 | 0.01 | -0.62 |
| C12 | 2.09 | -0.34 | 3.81 | -0.73 | -0.04 | -0.51 |
| Cl13 | 2.76 | -0.59 | 5.37 | -0.02 | -0.09 | 0.13 |
| C14 | 0.82 | -0.83 | 3.47 | -0.21 | -0.50 | 1.26 |
| C15 | 0.23 | -0.65 | 2.23 | 1.57 | 0.55 | 0.09 |
| H16 | -2.72 | -0.09 | -5.57 | 0.60 | 0.03 | -2.70 |
| H17 | -2.98 | 0.73 | -2.28 | -2.07 | 1.80 | 0.64 |
| H18 | -2.44 | -0.92 | -2.20 | -0.26 | 0.38 | -0.04 |
| H19 | -0.16 | 0.57 | -2.42 | 0.89 | 0.17 | -0.44 |
| H20 | 1.11 | 0.88 | -0.59 | 0.01 | 0.15 | -0.16 |
| H21 | 2.79 | 1.08 | 0.85 | 0.37 | 0.48 | -0.35 |
| H22 | 3.77 | 0.75 | 3.06 | 0.48 | 0.22 | 0.26 |
| H23 | 0.27 | -1.37 | 4.24 | 0.19 | 0.16 | -0.27 |
| H24 | -0.72 | -1.00 | 1.98 | -1.01 | -0.48 | -0.04 |

Bond to hydrogen, length, relaxed length, force on H away from its neighbour:
O3–H16 0.92 0.97 2.76
C4–H17 1.02 1.10 2.81
C4–H18 1.11 1.09 -0.31
N5–H19 0.99 1.02 0.98
N8–H20 1.00 1.01 0.18
C10–H21 1.06 1.07 0.67
C11–H22 1.07 1.08 0.57
C14–H23 1.09 1.08 -0.37
C15–H24 1.04 1.07 1.09

COC(=O)c1cc(B(O)O)on1:

Energy above the relaxed shape: 0.34 eV

| atom | x (Å) | y (Å) | z (Å) | Fx (eV/Å) | Fy (eV/Å) | Fz (eV/Å) |
| --- | --- | --- | --- | --- | --- | --- |
| C1 | -0.39 | -0.29 | 4.12 | 0.75 | -1.18 | -1.05 |
| O2 | -0.68 | 0.07 | 2.74 | -0.10 | 0.33 | 0.77 |
| C3 | 0.16 | -0.41 | 1.84 | 1.30 | -1.00 | 0.10 |
| O4 | 1.12 | -1.15 | 2.07 | -1.47 | 1.16 | -0.25 |
| C5 | -0.17 | 0.04 | 0.47 | -0.55 | 0.31 | -1.53 |
| C6 | 0.55 | -0.31 | -0.73 | 2.07 | -1.71 | 3.51 |
| C7 | -0.09 | 0.30 | -1.68 | -2.08 | 2.09 | -3.17 |
| B8 | 0.11 | 0.41 | -3.22 | 0.93 | -0.33 | -0.74 |
| O9 | -0.72 | 1.19 | -3.96 | 0.03 | -0.19 | -0.78 |
| O10 | 1.19 | -0.29 | -3.71 | -0.66 | 0.14 | 1.46 |
| O11 | -1.17 | 1.01 | -1.19 | 0.93 | -0.92 | 0.12 |
| N12 | -1.21 | 0.81 | 0.15 | 0.56 | -0.34 | 1.43 |
| H13 | 0.63 | -0.04 | 4.38 | 0.00 | 0.34 | -0.03 |
| H14 | -0.47 | -1.37 | 4.20 | -0.05 | -0.20 | 0.09 |
| H15 | -1.11 | 0.16 | 4.74 | -0.64 | 0.74 | 0.35 |
| H16 | 1.48 | -0.93 | -0.76 | -1.03 | 0.61 | -0.17 |
| H17 | -0.57 | 1.16 | -4.93 | -0.08 | 0.05 | 1.10 |
| H18 | 1.31 | -0.31 | -4.63 | 0.12 | 0.09 | -1.20 |

Bond to hydrogen, length, relaxed length, force on H away from its neighbour:
C1–H13 1.08 1.09 0.07
C1–H14 1.09 1.09 0.21
C1–H15 1.05 1.08 0.96
C6–H16 1.12 1.07 -1.19
O9–H17 0.98 0.97 -1.10
O10–H18 0.93 0.96 1.20